Reaction enthalpies from bond strengths, calculated (gas phase, 298.15 K, bond dissociation enthalpies in kcal/mol, ±0.6 kcal/mol)

COc1cccc(C=CCN)c1 + water (O) → COc1cccc(O)c1 + C=CCN; broken C-C in COc1cccc(C=CCN)c1 116.7, O-H in water (O) 118.6; formed C-O in COc1cccc(O)c1 111.5, C-H in C=CCN 111.3; ΔH 235.3 - 222.8 = 12.5 kcal/mol